## Dissociation curves, computed (isolated molecules, molecules kept rigid in the shapes that they have in contact, zero with the same shapes far apart, ±0.1 kcal/mol)

### C[S@@](=O)/C=N/N and acetamide, CC(N)=O, O···H

| distance (Å) | energy (kcal/mol) |
| --- | --- |
| 1.53 | -9.8 |
| 1.73 | -15.0 |
| 1.93 | -16.2 |
| 2.13 | -15.5 |
| 2.33 | -14.1 |
| 2.63 | -11.6 |
| 2.93 | -9.3 |
| 3.43 | -6.3 |
| 3.93 | -4.3 |
| 4.93 | -2.1 |
| 5.93 | -1.1 |
| 7.93 | -0.4 |

### C1=N[C@@H]1[C@@H]1CO1 and tetrahydrofuran, C1CCOC1, C···O

| distance (Å) | energy (kcal/mol) |
| --- | --- |
| 2.66 | -3.5 |
| 2.86 | -6.2 |
| 3.06 | -6.8 |
| 3.26 | -6.4 |
| 3.46 | -5.7 |
| 3.76 | -4.6 |
| 4.06 | -3.5 |
| 4.56 | -2.3 |
| 5.06 | -1.5 |
| 6.06 | -0.7 |
| 7.06 | -0.4 |
| 9.06 | -0.1 |